A distorted molecule, computed positions (Å) and forces (kcal/mol/Å, ±0.2). Atoms in the order of the SMILES, hydrogens last

C[C@H](CS(C)(=O)=O)OC(=O)CCC#N

Energy above the relaxed shape: 12.2 kcal/mol

atom	x (Å)	y (Å)	z (Å)	Fx (kcal/mol/Å)	Fy (kcal/mol/Å)	Fz (kcal/mol/Å)
C1	0.474	-1.652	-2.377	-0.2	-0.3	-0.4
C2	0.626	-0.681	-1.228	-0.1	0.8	-0.3
C3	1.971	-0.859	-0.540	-0.1	0.7	0.0
S4	2.337	0.225	0.829	0.9	-0.4	0.2
C5	2.270	1.848	0.143	-0.9	0.5	-0.1
O6	1.290	0.108	1.805	-0.4	0.0	0.1
O7	3.692	-0.051	1.208	-0.5	0.1	-0.2
O8	-0.419	-0.968	-0.286	-0.3	-0.6	0.4
C9	-1.072	0.081	0.240	-0.3	0.7	-0.3
O10	-0.944	1.221	-0.127	-0.1	0.6	-0.1
C11	-1.965	-0.361	1.365	-2.6	-1.3	4.2
C12	-3.036	0.678	1.677	-38.3	-19.6	64.9
C13	-4.023	0.774	0.601	0.6	-1.6	6.3
N14	-4.795	0.812	-0.258	-0.7	0.3	-1.3
H15	-0.498	-1.519	-2.848	0.2	0.0	0.1
H16	1.249	-1.481	-3.123	0.0	0.0	0.1
H17	0.551	-2.678	-2.020	0.0	0.0	0.0
H18	0.500	0.343	-1.577	0.2	-0.2	0.1
H19	2.051	-1.856	-0.105	0.1	-0.3	0.2
H20	2.783	-0.726	-1.254	0.1	-0.1	0.0
H21	2.984	1.921	-0.673	0.1	-0.1	0.0
H22	2.561	2.512	0.955	0.0	-0.2	-0.1
H23	1.252	2.063	-0.175	0.7	-0.2	0.2
H24	-2.399	-1.330	1.128	0.2	0.1	-0.1
H25	-1.310	-0.492	2.228	0.1	-0.1	-0.5
H26	-3.664	0.361	2.778	43.7	22.6	-77.3
H27	-2.577	1.656	1.814	-2.3	-1.2	3.9